# Vibrations (calculated, gas phase, harmonic)

## O=C(Nc1ccncc1)[C@]1(C(F)F)CO[C@H](F)C1, C11H11F3N2O2

Harmonic vibrations (cm^-1): 32, 40, 67, 77, 102, 104, 142, 184, 210, 220, 226, 293, 309, 359, 390, 402, 430, 449, 514, 531, 543, 590, 668, 674, 701, 746, 753, 768, 810, 821, 836, 871, 879, 885, 944, 979, 981, 1001, 1007, 1008, 1024, 1086, 1090, 1104, 1116, 1135, 1153, 1185, 1215, 1230, 1238, 1254, 1262, 1305, 1326, 1350, 1361, 1364, 1374, 1382, 1410, 1434, 1443, 1490, 1525, 1533, 1574, 1642, 1654, 1754, 3067, 3098, 3141, 3149, 3154, 3160, 3173, 3177, 3189, 3263, 3566
Zero-point energy: 578.4 kJ/mol
Entropy at 298.15 K (vibrations below 60 cm^-1 counted as 60): 522.4 J/(mol K)
Rotational constants (GHz): 0.795, 0.254, 0.208

## O=C(Nc1ccncc1)[C@H]1CCCC[C@@H]1S, C12H16N2OS

Harmonic vibrations (cm^-1): 19, 36, 55, 90, 118, 127, 177, 201, 213, 232, 253, 303, 353, 375, 389, 393, 456, 469, 541, 548, 560, 641, 663, 677, 723, 746, 781, 819, 829, 850, 860, 868, 879, 891, 918, 939, 977, 978, 1007, 1008, 1039, 1061, 1066, 1087, 1105, 1115, 1140, 1164, 1173, 1193, 1237, 1247, 1254, 1282, 1306, 1309, 1315, 1356, 1356, 1368, 1380, 1394, 1397, 1402, 1441, 1488, 1492, 1498, 1508, 1527, 1549, 1636, 1643, 1758, 2701, 3020, 3021, 3030, 3041, 3055, 3080, 3084, 3088, 3101, 3108, 3168, 3176, 3185, 3263, 3626
Zero-point energy: 699.8 kJ/mol
Entropy at 298.15 K (vibrations below 60 cm^-1 counted as 60): 510.6 J/(mol K)
Rotational constants (GHz): 1.250, 0.209, 0.207

## O=C(Nc1ccncc1)N[C@H]1CCCCS1, C11H15N3OS

Harmonic vibrations (cm^-1): 30, 36, 62, 83, 89, 157, 177, 193, 250, 279, 296, 349, 369, 375, 391, 443, 487, 520, 540, 554, 626, 650, 675, 676, 715, 728, 747, 774, 813, 833, 839, 878, 893, 899, 947, 976, 984, 996, 1006, 1010, 1047, 1067, 1088, 1112, 1115, 1124, 1162, 1207, 1238, 1253, 1270, 1281, 1298, 1318, 1322, 1328, 1353, 1371, 1380, 1392, 1405, 1445, 1453, 1469, 1484, 1491, 1501, 1533, 1572, 1642, 1648, 1775, 3030, 3034, 3036, 3042, 3056, 3080, 3086, 3098, 3120, 3168, 3173, 3186, 3259, 3510, 3606
Zero-point energy: 675.7 kJ/mol
Entropy at 298.15 K (vibrations below 60 cm^-1 counted as 60): 504.4 J/(mol K)
Rotational constants (GHz): 1.217, 0.229, 0.204

## O=C(Nc1ccncc1)N[C@H]1CCCS[C@@H]2CCCCN[C@H]21, C16H24N4OS

Harmonic vibrations (cm^-1): 20, 24, 44, 59, 80, 90, 98, 127, 154, 179, 215, 221, 238, 258, 278, 288, 306, 316, 332, 357, 365, 391, 411, 416, 442, 459, 463, 537, 541, 564, 594, 626, 647, 674, 683, 718, 745, 772, 774, 792, 807, 823, 827, 832, 868, 876, 877, 910, 913, 941, 961, 975, 979, 1005, 1006, 1007, 1014, 1047, 1067, 1080, 1087, 1092, 1111, 1117, 1126, 1145, 1158, 1188, 1194, 1212, 1222, 1232, 1237, 1246, 1260, 1267, 1270, 1299, 1301, 1313, 1323, 1326, 1339, 1351, 1361, 1373, 1374, 1380, 1392, 1397, 1402, 1410, 1416, 1443, 1466, 1482, 1485, 1486, 1494, 1503, 1519, 1521, 1527, 1544, 1559, 1637, 1646, 1757, 2948, 2992, 3005, 3026, 3028, 3031, 3036, 3047, 3055, 3060, 3070, 3077, 3078, 3082, 3083, 3086, 3105, 3167, 3173, 3184, 3263, 3530, 3536, 3628
Zero-point energy: 1043.1 kJ/mol
Entropy at 298.15 K (vibrations below 60 cm^-1 counted as 60): 608.5 J/(mol K)
Rotational constants (GHz): 0.425, 0.140, 0.126

## O=C(Nc1ccncc1)N[C@H]1CCCS[C@@H]2CCCCN[C@@H]21, C16H24N4OS

Harmonic vibrations (cm^-1): 19, 25, 39, 57, 84, 92, 110, 117, 150, 181, 194, 218, 234, 244, 258, 288, 297, 304, 328, 332, 356, 388, 390, 402, 459, 469, 487, 502, 537, 541, 579, 618, 653, 674, 697, 720, 724, 745, 764, 778, 785, 824, 826, 861, 866, 877, 882, 903, 911, 927, 967, 975, 989, 1004, 1006, 1008, 1040, 1049, 1078, 1083, 1087, 1099, 1104, 1115, 1121, 1145, 1156, 1186, 1203, 1214, 1224, 1237, 1239, 1245, 1258, 1263, 1281, 1302, 1308, 1312, 1320, 1326, 1338, 1344, 1360, 1363, 1376, 1388, 1391, 1396, 1398, 1404, 1420, 1442, 1467, 1483, 1485, 1487, 1499, 1500, 1506, 1521, 1542, 1546, 1563, 1636, 1646, 1756, 2856, 2957, 3012, 3018, 3023, 3028, 3033, 3042, 3047, 3067, 3072, 3075, 3078, 3082, 3088, 3094, 3099, 3166, 3175, 3183, 3262, 3550, 3622, 3634
Zero-point energy: 1041.9 kJ/mol
Entropy at 298.15 K (vibrations below 60 cm^-1 counted as 60): 612.3 J/(mol K)
Rotational constants (GHz): 0.518, 0.122, 0.106